# Heats of reaction, calculated (gas phase, 298.15 K, ±0.04 eV)

reaction: reaction enthalpy (eV)
CC(F)(F)c1cscn1 + ClCl (chlorine) → FC(F)(CCl)c1cscn1 + Cl (hydrogen chloride): -1.110
CC(F)(F)c1cscn1 + O[N+](=O)[O-] (nitric acid) → CC(F)(F)c1ncsc1[N+](=O)[O-] + O (water): -0.775
CC(F)(F)c1cscn1 + O[N+](=O)[O-] (nitric acid) → CC(F)(F)c1csc([N+](=O)[O-])n1 + O (water): -1.023
CC(F)(F)c1cscn1 + ClCl (chlorine) → CC(F)(F)c1ncsc1Cl + Cl (hydrogen chloride): -0.983
CC(F)(F)c1cscn1 + C (methane) → CC(F)F + Cc1cscn1: 0.142
CC(F)(F)c1cscn1 + ClCl (chlorine) → CC(F)(F)c1csc(Cl)n1 + Cl (hydrogen chloride): -1.138
CC(F)(F)c1cscn1 + C (methane) → CC (ethane) + FC(F)c1cscn1: 0.438
CC(F)Oc1csnn1 + ClCl (chlorine) → CC(F)(Cl)Oc1csnn1 + Cl (hydrogen chloride): -1.265
CC(F)Oc1csnn1 + C (methane) → CC (ethane) + FCOc1csnn1: 0.421
CC(F)Oc1csnn1 + ClCl (chlorine) → CC(F)Oc1nnsc1Cl + Cl (hydrogen chloride): -0.973
CC(F)Oc1csnn1 + O[N+](=O)[O-] (nitric acid) → CC(F)Oc1nnsc1[N+](=O)[O-] + O (water): -0.795
CC(F)Oc1csnn1 + ClCl (chlorine) → FC(CCl)Oc1csnn1 + Cl (hydrogen chloride): -1.072
CC(N(O)CO)C1(CO)CSCNC1B(O)O + ClCl (chlorine) → CC(N(O)CO)C1(CO)CSC(Cl)NC1B(O)O + Cl (hydrogen chloride): -0.613
CC(N(O)CO)C1(CO)CSCNC1B(O)O → CC(N(O)CO)C1(C=O)CSCNC1B(O)O + [H][H] (hydrogen): 1.014
CC(N(O)CO)C1(CO)CSCNC1B(O)O → CC(N(O)C=O)C1(CO)CSCNC1B(O)O + [H][H] (hydrogen): 0.692
CC(N(O)CO)C1(CO)CSCNC1B(O)O + C (methane) → CC (ethane) + OCN(O)CC1(CO)CSCNC1B(O)O: 0.572
CC(N(O)CO)C1(CO)CSCNC1B(O)O + C (methane) → CC1(CO)CSCNC1B(O)O + CCN(O)CO: 0.426
CC(N(O)CO)C1(CO)CSCNC1B(O)O + OO (hydrogen peroxide) → CC(N(O)CO)C1(CO)CS(=O)CNC1B(O)O + O (water): -1.902
CC(N)(C#Cc1cc(Br)nc2nc(S)ccc12)B(O)O + [H][H] (hydrogen) → CC(N)(C=Cc1cc(Br)nc2nc(S)ccc12)B(O)O: -1.540
CC(N)(C#Cc1cc(Br)nc2nc(S)ccc12)B(O)O + Cl (hydrogen chloride) → CC(N)(C#Cc1cc(Cl)nc2nc(S)ccc12)B(O)O + Br (hydrogen bromide): -0.031
CC(N)(C#Cc1cc(Br)nc2nc(S)ccc12)B(O)O + C (methane) → C#CC(C)(N)B(O)O + Cc1cc(Br)nc2nc(S)ccc12: 0.334
CC(N)(C#Cc1cc(Br)nc2nc(S)ccc12)B(O)O + O[N+](=O)[O-] (nitric acid) → CC(N)(C#Cc1c([N+](=O)[O-])c(Br)nc2nc(S)ccc12)B(O)O + O (water): -0.701
CC(N)(C#Cc1cc(Br)nc2nc(S)ccc12)B(O)O + O[N+](=O)[O-] (nitric acid) → CC(N)(C#Cc1cc(Br)nc2nc(S)c([N+](=O)[O-])cc12)B(O)O + O (water): -0.927
CC(N)(C#Cc1cc(Br)nc2nc(S)ccc12)B(O)O + C (methane) → C#Cc1cc(Br)nc2nc(S)ccc12 + CC(C)(N)B(O)O: 0.479
CC(N)(C#Cc1cc(Br)nc2nc(S)ccc12)B(O)O + ClCl (chlorine) → NC(C#Cc1cc(Br)nc2nc(S)ccc12)(CCl)B(O)O + Cl (hydrogen chloride): -1.274
CC(N)(C#Cc1cc(Br)nc2nc(S)ccc12)B(O)O + ClCl (chlorine) → CC(N)(C#Cc1c(Cl)c(Br)nc2nc(S)ccc12)B(O)O + Cl (hydrogen chloride): -1.113